# Geometry and vibrations, calculated (gas phase, Å, at the energy minimum)

## CC(C)(C)Oc1cnc(O)c(C(=O)N[C@@H]2CCNC[C@@H]2Br)c1, C15H22BrN3O3

Frequencies (harmonic, cm-1): 12, 23, 33, 40, 59, 67, 88, 117, 139, 152, 161, 200, 219, 221, 258, 278, 281, 294, 296, 326, 356, 376, 382, 392, 406, 430, 438, 458, 464, 472, 496, 511, 513, 538, 555, 605, 627, 687, 697, 739, 762, 796, 810, 812, 829, 856, 881, 902, 908, 928, 930, 939, 944, 961, 963, 968, 1011, 1023, 1047, 1058, 1073, 1079, 1113, 1143, 1172, 1188, 1202, 1208, 1220, 1232, 1248, 1252, 1274, 1277, 1300, 1303, 1317, 1328, 1350, 1358, 1362, 1378, 1402, 1405, 1406, 1421, 1426, 1430, 1474, 1478, 1483, 1489, 1490, 1492, 1493, 1496, 1505, 1507, 1513, 1525, 1564, 1626, 1645, 1699, 2921, 2941, 3036, 3039, 3046, 3047, 3057, 3099, 3105, 3112, 3116, 3119, 3119, 3121, 3125, 3130, 3133, 3178, 3187, 3386, 3554, 3625
Zero-point energy: 230.6 kcal/mol
Entropy at 298.15 K (vibrations below 60 cm^-1 counted as 60): 641.6 J/(mol K)
Rotational constants (GHz): 0.333, 0.127, 0.098

44
CC(C)(C)Oc1cnc(O)c(C(=O)N[C@@H]2CCNC[C@@H]2Br)c1 C15H22BrN3O3
H 0.120 -5.502 1.690
Br -1.561 -1.349 2.984
H -0.842 2.487 -3.858
O 2.881 -1.396 0.093
C 1.860 -0.701 0.182
H -0.575 -3.271 0.920
C 0.292 -1.939 3.251
H -1.065 4.238 -3.704
N 2.469 1.823 -2.513
H -0.288 -5.130 3.965
C -1.515 3.266 -3.504
N -0.232 -4.320 3.365
H -2.921 4.107 -0.471
H -0.178 1.214 0.227
H 1.357 3.477 -3.021
H 0.014 -0.522 1.050
C 0.540 -4.617 2.165
H 1.597 -4.828 2.393
C -2.724 4.221 -1.536
C 1.417 2.621 -2.361
C -1.807 3.115 -2.020
H 1.384 -3.354 4.367
C 0.462 -3.428 1.220
H -3.358 1.649 -2.244
N 0.901 -0.995 1.083
C 0.326 -3.200 4.096
O -0.596 3.322 -1.241
C 0.564 1.343 -0.549
H -3.671 4.187 -2.074
C -2.405 1.749 -1.724
H -0.237 -3.046 5.015
H -2.260 5.191 -1.702
H 1.062 -3.605 0.328
C 1.652 0.483 -0.686
H 0.755 -1.109 3.778
H -1.752 0.947 -2.065
C 2.591 0.776 -1.702
H 2.043 -2.323 2.140
O 3.669 0.023 -1.905
H -2.583 1.632 -0.656
C 0.424 2.423 -1.404
C 0.983 -2.175 1.916
H 3.652 -0.677 -1.214
H -2.443 3.191 -4.070

## OC[C@@H](O)CC(F)(F)F, C4H7F3O2

Frequencies (harmonic, cm-1): 49, 86, 133, 162, 250, 312, 324, 339, 383, 431, 474, 521, 542, 611, 666, 853, 885, 908, 1039, 1057, 1104, 1122, 1165, 1185, 1215, 1287, 1302, 1307, 1346, 1386, 1417, 1432, 1464, 1473, 1508, 3006, 3043, 3074, 3107, 3134, 3815, 3855
Zero-point energy: 75.4 kcal/mol
Entropy at 298.15 K (vibrations below 60 cm^-1 counted as 60): 397.7 J/(mol K)
Rotational constants (GHz): 3.470, 0.824, 0.776

16
OC[C@@H](O)CC(F)(F)F C4H7F3O2
F -1.145 0.601 -2.331
O -0.754 -0.977 1.056
H 0.096 -1.092 -0.828
F -2.426 0.659 -0.602
O 1.779 -1.997 1.016
H 2.291 -0.340 -0.013
C -0.109 0.981 -0.252
H 1.018 -2.306 1.516
H -1.638 -0.996 0.686
C 1.525 -0.651 0.695
C 0.151 -0.483 0.079
H -0.267 1.544 0.667
H 1.591 -0.012 1.583
F -1.547 2.478 -1.354
C -1.307 1.183 -1.136
H 0.742 1.408 -0.783

## CC(=O)NC(=O)CCC(=O)S, C6H9NO3S

Frequencies (harmonic, cm-1): 13, 31, 46, 90, 119, 164, 198, 230, 267, 318, 347, 385, 419, 472, 496, 540, 563, 591, 678, 698, 735, 837, 854, 924, 964, 995, 1042, 1052, 1068, 1087, 1169, 1225, 1255, 1304, 1376, 1408, 1418, 1450, 1459, 1461, 1481, 1511, 1760, 1775, 1792, 2713, 3056, 3065, 3070, 3109, 3120, 3147, 3180, 3605
Zero-point energy: 94.5 kcal/mol
Entropy at 298.15 K (vibrations below 60 cm^-1 counted as 60): 461.8 J/(mol K)
Rotational constants (GHz): 2.295, 0.407, 0.395

20
CC(=O)NC(=O)CCC(=O)S C6H9NO3S
N 0.082 -1.661 0.183
C 0.652 1.864 1.179
H -0.021 0.032 2.095
C -0.091 -2.223 -2.237
C -0.215 -2.617 -0.799
H 0.918 2.381 2.102
H 1.703 0.071 1.729
O -1.702 1.571 0.825
C -0.745 2.299 0.790
S -0.839 4.007 0.296
O 0.684 0.189 -1.023
H -0.728 -1.368 -2.452
H -2.163 3.968 0.111
C 0.488 -0.350 0.043
O -0.562 -3.715 -0.430
H 0.927 -1.912 -2.461
H 1.346 2.190 0.406
C 0.716 0.361 1.364
H -0.375 -3.080 -2.838
H -0.073 -2.007 1.117

## FC(F)(F)C1=C[C@@H](S)C1, C5H5F3S

Frequencies (harmonic, cm-1): 48, 71, 143, 192, 248, 307, 330, 425, 454, 467, 589, 599, 642, 751, 859, 901, 931, 939, 989, 1037, 1113, 1127, 1179, 1185, 1194, 1221, 1268, 1290, 1372, 1485, 1692, 2692, 3074, 3091, 3136, 3229
Zero-point energy: 57.6 kcal/mol
Entropy at 298.15 K (vibrations below 60 cm^-1 counted as 60): 392.6 J/(mol K)
Rotational constants (GHz): 3.410, 0.657, 0.643

14
FC(F)(F)C1=C[C@@H](S)C1 C5H5F3S
C 0.171 -0.221 0.523
S -0.857 1.707 -2.246
C -0.134 -0.735 -0.866
H 0.426 1.955 -1.957
H 0.689 -0.680 -1.574
C -0.643 0.838 0.451
F 1.027 0.037 2.677
F 2.330 -0.811 1.181
H -0.890 1.646 1.123
F 0.700 -1.975 1.967
C -1.110 0.489 -0.943
H -2.159 0.205 -1.009
C 1.057 -0.739 1.592
H -0.607 -1.714 -0.920

## COC(=O)OCCC#N, C5H7NO3

Frequencies (harmonic, cm-1): 57, 64, 97, 140, 158, 184, 253, 335, 370, 388, 475, 600, 700, 791, 811, 940, 958, 1026, 1069, 1107, 1166, 1191, 1231, 1268, 1312, 1334, 1349, 1437, 1484, 1489, 1500, 1506, 1511, 1803, 2302, 3072, 3076, 3098, 3129, 3156, 3164, 3188
Zero-point energy: 77.6 kcal/mol
Entropy at 298.15 K (vibrations below 60 cm^-1 counted as 60): 407.2 J/(mol K)
Rotational constants (GHz): 6.264, 0.674, 0.642

16
COC(=O)OCCC#N C5H7NO3
H -0.064 1.589 1.068
H 1.022 -2.678 1.633
N -1.452 4.237 0.069
C -0.010 2.054 0.086
O -0.699 -0.893 0.781
C -0.807 3.279 0.093
H 1.558 -3.780 0.334
H -1.549 0.783 -0.744
H -0.495 1.543 -1.959
H 1.028 2.308 -0.125
C -0.532 1.090 -0.973
C 0.106 -0.975 -0.110
O 0.940 -1.983 -0.323
H -0.180 -3.471 0.597
O 0.316 -0.056 -1.059
C 0.819 -3.046 0.631

## C[C@@H]1S[C@@H](CCO)OCC[C@@H]1C(F)(F)F, C9H15F3O2S

Frequencies (harmonic, cm-1): 46, 56, 60, 98, 133, 159, 164, 197, 215, 245, 251, 266, 292, 304, 330, 348, 374, 392, 441, 481, 494, 531, 568, 569, 612, 666, 697, 742, 800, 857, 866, 909, 913, 940, 997, 1023, 1048, 1056, 1079, 1094, 1103, 1111, 1144, 1176, 1180, 1192, 1218, 1247, 1250, 1291, 1295, 1308, 1322, 1352, 1359, 1364, 1381, 1402, 1404, 1418, 1420, 1421, 1426, 1480, 1487, 1500, 1504, 1516, 1523, 3035, 3042, 3046, 3052, 3056, 3057, 3070, 3088, 3100, 3101, 3106, 3110, 3131, 3149, 3819
Zero-point energy: 153.1 kcal/mol
Entropy at 298.15 K (vibrations below 60 cm^-1 counted as 60): 517.6 J/(mol K)
Rotational constants (GHz): 1.196, 0.283, 0.263

30
C[C@@H]1S[C@@H](CCO)OCC[C@@H]1C(F)(F)F C9H15F3O2S
H -3.188 -0.327 1.891
H 0.063 2.709 -1.157
H -4.598 0.249 1.011
F 3.835 -0.415 -0.726
S -0.606 -0.677 1.057
F 3.731 -0.993 1.345
F 4.114 1.058 0.817
H -3.098 -2.048 0.510
H -0.231 2.009 0.439
H 0.474 -2.652 -0.818
C -2.741 0.658 0.019
H -2.504 1.575 0.563
C -3.624 -0.222 0.894
C 1.912 0.277 0.508
O -3.862 -1.498 0.321
C 1.072 -1.014 0.435
H 0.696 -1.137 -1.701
H 1.746 0.697 1.503
C 0.146 1.799 -0.564
C -1.450 -0.017 -0.424
C 3.399 -0.025 0.479
H -1.686 -0.857 -1.075
H 1.457 -1.683 1.205
H 2.100 -2.055 -1.150
C 1.085 -1.754 -0.896
H 2.221 2.225 -0.316
H 1.866 1.007 -1.529
O -0.652 0.823 -1.220
C 1.599 1.355 -0.530
H -3.277 0.934 -0.890